Conformers (computed, gas phase, atoms numbered as in the SMILES, hydrogens last, machine-learned potential, ±0.1 kcal/mol)

**N[C@@H]1CN[C@H]2[C@@H](C1)[C@H]2C(F)(F)F**

| conformer | shape | ΔE (kcal/mol) |
| --- | --- | --- |
| 1 | H13-N1-C2-C3 58°; C6-C8-C9-F10 -73° | 0.00 |
| 2 | H13-N1-C2-C3 178°; C6-C8-C9-F10 -73° | 0.30 |
| 3 | H13-N1-C2-C3 -178°; C6-C8-C9-F10 -72° | 0.31 |
| 4 | H13-N1-C2-C3 66°; C6-C8-C9-F10 47° | 1.89 |
| 5 | H13-N1-C2-C3 60°; C6-C8-C9-F10 -78° | 1.90 |

**N[C@@H]1CN[C@@H]2OCN[C@@H]2[C@]2(S(=O)(=O)Nc3ncon3)CNS[C@@H]12**

| conformer | shape | ΔE (kcal/mol) |
| --- | --- | --- |
| 1 | H24-N1-C2-C3 -75°; C9-C10-S11-O12 177°; C10-S11-N14-C15 128°; S11-N14-C15-N16 54°; hydrogen bond N14-H···N4 1.74 Å; hydrogen bond N21-H···O12 2.15 Å | 0.00 |
| 2 | H24-N1-C2-C3 -169°; C9-C10-S11-O12 -176°; C10-S11-N14-C15 104°; S11-N14-C15-N16 142°; hydrogen bond N21-H···O12 2.13 Å | 0.35 |
| 3 | H24-N1-C2-C3 65°; C9-C10-S11-O12 177°; C10-S11-N14-C15 -108°; S11-N14-C15-N16 48°; hydrogen bond N21-H···O12 2.26 Å | 0.47 |
| 4 | H24-N1-C2-C3 55°; C9-C10-S11-O12 -52°; C10-S11-N14-C15 79°; S11-N14-C15-N16 12° | 1.46 |
| 5 | H24-N1-C2-C3 47°; C9-C10-S11-O12 -69°; C10-S11-N14-C15 175°; S11-N14-C15-N16 34° | 1.79 |

**N[C@@H]1CN[C@@H]2OCN[C@H]2[C@]2(S(=O)(=O)Nc3ncon3)CNS[C@@H]12**

| conformer | shape | ΔE (kcal/mol) |
| --- | --- | --- |
| 1 | H24-N1-C2-C3 -167°; C9-C10-S11-O12 -172°; C10-S11-N14-C15 163°; S11-N14-C15-N16 44°; hydrogen bond N14-H···N8 1.80 Å; hydrogen bond N21-H···O12 2.08 Å | 0.00 |
| 2 | H24-N1-C2-C3 66°; C9-C10-S11-O12 162°; C10-S11-N14-C15 -110°; S11-N14-C15-N16 50°; hydrogen bond N21-H···N16 2.19 Å | 1.13 |
| 3 | H24-N1-C2-C3 -168°; C9-C10-S11-O12 175°; C10-S11-N14-C15 -105°; S11-N14-C15-N16 48°; hydrogen bond N21-H···O12 2.23 Å | 1.23 |
| 4 | H24-N1-C2-C3 62°; C9-C10-S11-O12 -44°; C10-S11-N14-C15 82°; S11-N14-C15-N16 -174°; hydrogen bond N8-H···O12 2.09 Å | 2.33 |
| 5 | H24-N1-C2-C3 53°; C9-C10-S11-O12 -151°; C10-S11-N14-C15 -68°; S11-N14-C15-N16 170°; hydrogen bond N21-H···O12 2.08 Å | 2.54 |

**N[C@@H]1CNC[C@@H](C(F)(F)F)[C@@](N)(C(F)F)C1**

| conformer | shape | ΔE (kcal/mol) |
| --- | --- | --- |
| 1 | H17-N1-C2-C3 145°; C5-C6-C7-F8 -64°; C6-C11-N12-H26 177°; C6-C11-C13-F14 180° | 0.00 |
| 2 | H17-N1-C2-C3 20°; C5-C6-C7-F8 55°; C6-C11-N12-H26 45°; C6-C11-C13-F14 173°; hydrogen bond N12-H···N1 2.29 Å | 0.19 |
| 3 | H17-N1-C2-C3 -77°; C5-C6-C7-F8 -169°; C6-C11-N12-H26 64°; C6-C11-C13-F14 -170° | 1.26 |
| 4 | H17-N1-C2-C3 70°; C5-C6-C7-F8 55°; C6-C11-N12-H26 -173°; C6-C11-C13-F14 165° | 1.99 |
| 5 | H17-N1-C2-C3 -68°; C5-C6-C7-F8 79°; C6-C11-N12-H26 -173°; C6-C11-C13-F14 -68° | 2.44 |

**N[C@@H]1CNC[C@@H](C(F)(F)F)[C@](N)(C(F)F)C1**

| conformer | shape | ΔE (kcal/mol) |
| --- | --- | --- |
| 1 | H17-N1-C2-C3 -172°; C5-C6-C7-F8 -46°; C6-C11-N12-H26 64°; C6-C11-C13-F14 -66°; hydrogen bond N12-H···N4 2.16 Å | 0.00 |
| 2 | H17-N1-C2-C3 -178°; C5-C6-C7-F8 -42°; C6-C11-N12-H26 -48°; C6-C11-C13-F14 -54° | 0.06 |
| 3 | H17-N1-C2-C3 63°; C5-C6-C7-F8 74°; C6-C11-N12-H26 -177°; C6-C11-C13-F14 177°; hydrogen bond N12-H···N4 2.17 Å | 0.12 |
| 4 | H17-N1-C2-C3 -179°; C5-C6-C7-F8 -160°; C6-C11-N12-H26 -52°; C6-C11-C13-F14 -59° | 1.24 |
| 5 | H17-N1-C2-C3 -58°; C5-C6-C7-F8 -50°; C6-C11-N12-H26 -68°; C6-C11-C13-F14 74° | 1.34 |

**N[C@@H]1CNC[C@H](C(F)(F)F)[C@](N)(C(F)F)C1**

| conformer | shape | ΔE (kcal/mol) |
| --- | --- | --- |
| 1 | H17-N1-C2-C3 -60°; C5-C6-C7-F8 -55°; C6-C11-N12-H26 -178°; C6-C11-C13-F14 -180° | 0.00 |
| 2 | H17-N1-C2-C3 -55°; C5-C6-C7-F8 -70°; C6-C11-N12-H26 59°; C6-C11-C13-F14 166°; hydrogen bond N12-H···N4 2.22 Å | 1.27 |
| 3 | H17-N1-C2-C3 61°; C5-C6-C7-F8 172°; C6-C11-N12-H26 -67°; C6-C11-C13-F14 54° | 1.98 |
| 4 | H17-N1-C2-C3 71°; C5-C6-C7-F8 -74°; C6-C11-N12-H26 -70°; C6-C11-C13-F14 61°; hydrogen bond N12-H···N4 2.18 Å | 2.03 |
| 5 | H17-N1-C2-C3 178°; C5-C6-C7-F8 -55°; C6-C11-N12-H26 58°; C6-C11-C13-F14 178° | 2.13 |